# Computed heats of reaction (isolated molecules, 298.15 K, from a machine-learned potential, ±0.8 kcal/mol)

| reaction | type | reaction enthalpy (kcal/mol) | ΔG (kcal/mol) |
| --- | --- | --- | --- |
| CCCOc1cc(C(C)C)cc([N+](=O)[O-])c1 + O (water) -> CCCOc1cccc(C(C)C)c1 + O[N+](=O)[O-] (nitric acid) | reverse of the nitration of the aromatic ring with nitric acid | 31.6 | 30.2 |
| CCCOc1cc(C(N)=O)ccc1[N+](=O)[O-] + O (water) -> CCCOc1cccc(C(N)=O)c1 + O[N+](=O)[O-] (nitric acid) | reverse of the nitration of the aromatic ring with nitric acid | 24.9 | 23.6 |
| CCCOc1cccc(C)c1[N+](=O)[O-] + O (water) -> CCCOc1cccc(C)c1 + O[N+](=O)[O-] (nitric acid) | reverse of the nitration of the aromatic ring with nitric acid | 26.3 | 24.5 |
| CCCOc1cc(C2CC2)ccc1Cl + Cl (hydrogen chloride) -> CCCOc1cccc(C2CC2)c1 + ClCl (chlorine) | reverse of the chlorination of the aromatic ring | 27.4 | 26.9 |
| CCCOc1cc(F)cc([N+](=O)[O-])c1 + O (water) -> CCCOc1cccc(F)c1 + O[N+](=O)[O-] (nitric acid) | reverse of the nitration of the aromatic ring with nitric acid | 29.6 | 28.1 |
| CCCOc1cccc(N(C)C)c1[N+](=O)[O-] + O (water) -> CCCOc1cccc(N(C)C)c1 + O[N+](=O)[O-] (nitric acid) | reverse of the nitration of the aromatic ring with nitric acid | 23.3 | 21.6 |
| CC(=O)Nc1cccc(OCCCCl)c1 + Cl (hydrogen chloride) -> CCCOc1cccc(NC(C)=O)c1 + ClCl (chlorine) | reverse of the chlorination of a saturated carbon | 28.3 | 27.1 |
| CCCOc1cc(Cl)cc(SC)c1 + Cl (hydrogen chloride) -> CCCOc1cccc(SC)c1 + ClCl (chlorine) | reverse of the chlorination of the aromatic ring | 29.4 | 28.9 |